Relaxed molecules: computed positions (Å); atoms in the order of the SMILES, hydrogens last

15
C4H8OS2
C -1.026 1.801 -1.628
S -0.517 0.180 -2.223
C 0.969 -0.060 -1.222
C 0.605 -0.254 0.229
O 0.424 0.668 0.989
S 0.431 -1.946 0.705
C -0.064 -1.689 2.414
H -0.257 2.542 -1.834
H -1.242 1.777 -0.564
H -1.928 2.058 -2.179
H 1.620 0.808 -1.309
H 1.469 -0.939 -1.625
H -1.000 -1.139 2.450
H 0.706 -1.134 2.940
H -0.189 -2.674 2.855

Bonds of each atom but hydrogen, with their lengths:
C1: S2 1.800, H8 1.088, H9 1.086, H10 1.088
S2: C1 1.800, C3 1.808
C3: S2 1.808, C4 1.508, H11 1.088, H12 1.089
C4: C3 1.508, O5 1.208, S6 1.766
O5: C4 1.208
S6: C4 1.766, C7 1.798
C7: S6 1.798, H13 1.086, H14 1.085, H15 1.086

Double bond: C4=O5

SMILES: CSCC(=O)SC

25
C8H13PS3
C 1.976 0.245 3.094
P 2.049 0.803 1.348
C 1.180 2.408 1.511
C 0.724 -0.256 0.619
S -0.925 -0.253 1.404
S -1.960 1.145 0.363
C -2.702 0.163 -0.998
C -1.693 -0.524 -1.843
C -1.306 -1.834 -1.762
C -0.223 -2.147 -2.627
C 0.197 -1.065 -3.346
S -0.724 0.332 -2.980
H 0.967 0.317 3.502
H 2.324 -0.785 3.166
H 2.644 0.866 3.689
H 0.240 2.308 2.055
H 0.981 2.826 0.526
H 1.831 3.097 2.050
H 0.594 -0.003 -0.433
H 1.068 -1.292 0.658
H -3.381 -0.567 -0.561
H -3.288 0.895 -1.557
H -1.776 -2.537 -1.092
H 0.222 -3.126 -2.712
H 0.987 -1.016 -4.076

Bonds of each atom but hydrogen, with their lengths:
C1: P2 1.834, H13 1.091, H14 1.090, H15 1.089
P2: C1 1.834, C3 1.832, C4 1.846
C3: P2 1.832, H16 1.091, H17 1.088, H18 1.090
C4: P2 1.846, S5 1.826, H19 1.090, H20 1.092
S5: C4 1.826, S6 2.027
S6: S5 2.027, C7 1.835
C7: S6 1.835, C8 1.485, H21 1.089, H22 1.092
C8: C7 1.485, C9 1.368, S12 1.722
C9: C8 1.368, C10 1.421, H23 1.079
C10: C9 1.421, C11 1.365, H24 1.079
C11: C10 1.365, S12 1.713, H25 1.077
S12: C8 1.722, C11 1.713

Aromatic bonds: C8:C9, C8:S12, C9:C10, C10:C11, C11:S12

SMILES: CP(C)CSSCc1cccs1